# Geometry and vibrations (computed, gas phase, Å, at the energy minimum)

## COC(=S)CC(F)F, C4H6F2OS

14
COC(=S)CC(F)F
C -2.436 0.021 0.562
O -1.035 -0.179 0.782
C -0.272 -0.398 -0.279
S -0.782 -0.474 -1.826
C 1.169 -0.551 0.128
C 2.004 0.581 -0.421
F 3.299 0.397 -0.061
F 1.598 1.756 0.128
H -2.860 0.164 1.549
H -2.863 -0.850 0.071
H -2.590 0.896 -0.064
H 1.260 -0.552 1.212
H 1.558 -1.483 -0.277
H 1.950 0.674 -1.503

Frequencies (harmonic, cm-1): 30, 71, 125, 191, 218, 270, 342, 379, 448, 555, 583, 646, 772, 894, 992, 1082, 1116, 1147, 1180, 1191, 1229, 1260, 1327, 1341, 1407, 1427, 1469, 1488, 1491, 1499, 3062, 3083, 3121, 3147, 3149, 3184
Zero-point energy: 64.2 kcal/mol
Entropy at 298.15 K (vibrations below 60 cm^-1 counted as 60): 388.2 J/(mol K)
Rotational constants (GHz): 2.907, 0.987, 0.860

## COC(=S)CC1CCC1, C7H12OS

21
COC(=S)CC1CCC1
C 1.884 -2.793 -0.883
O 0.906 -2.078 -0.124
C 1.300 -0.985 0.527
S 2.823 -0.400 0.547
C 0.127 -0.333 1.197
C -0.768 0.346 0.171
C -0.218 1.562 -0.608
C -1.625 2.193 -0.511
C -1.910 1.252 0.681
H 2.675 -3.153 -0.230
H 1.345 -3.617 -1.336
H 2.318 -2.142 -1.639
H 0.500 0.402 1.907
H -0.440 -1.095 1.735
H -1.163 -0.395 -0.525
H 0.505 2.108 -0.002
H 0.205 1.390 -1.595
H -1.693 3.264 -0.340
H -2.236 1.930 -1.373
H -1.633 1.724 1.625
H -2.903 0.819 0.775

Frequencies (harmonic, cm-1): 30, 61, 97, 161, 186, 212, 268, 315, 371, 398, 552, 595, 661, 754, 772, 802, 882, 914, 938, 968, 983, 1021, 1061, 1121, 1129, 1180, 1188, 1200, 1215, 1246, 1258, 1263, 1267, 1279, 1293, 1322, 1346, 1390, 1479, 1484, 1485, 1489, 1492, 1501, 1518, 3047, 3055, 3058, 3058, 3066, 3070, 3115, 3120, 3124, 3135, 3141, 3175
Zero-point energy: 113.4 kcal/mol
Entropy at 298.15 K (vibrations below 60 cm^-1 counted as 60): 411.5 J/(mol K)
Rotational constants (GHz): 2.569, 0.755, 0.686